Conformers of CCc1c(C)cccc1C(C)(C)C (computed, gas phase, atoms numbered as in the SMILES, hydrogens last, machine-learned potential, ±0.004 eV):

conformer: shape, ΔE (eV)
- 1: C1-C2-C3-C4 -80°; C8-C9-C10-C11 5°, 0.000
- 2: C1-C2-C3-C4 -91°; C8-C9-C10-C11 -171°, 0.114